Relaxed molecules: computed positions (Å); atoms in the order of the SMILES, hydrogens last

# O=[N+]([O-])c1ccc(/N=C\C=C\CCl)cc1

Double bonds: O1=N2, N8=C9, C10=C11
Aromatic bonds: C4:C5, C4:C15, C5:C6, C6:C7, C7:C14, C14:C15

Positions:
O1 0.318 2.416 4.267
N2 1.193 1.801 3.675
O3 2.394 1.972 3.834
C4 0.775 0.790 2.703
C5 -0.580 0.575 2.499
C6 -0.973 -0.391 1.585
C7 -0.015 -1.124 0.881
N8 -0.416 -2.152 0.012
C9 -0.628 -1.899 -1.221
C10 -0.505 -0.606 -1.889
C11 -0.760 -0.483 -3.197
C12 -0.652 0.802 -3.934
Cl13 -2.250 1.256 -4.604
C14 1.343 -0.893 1.109
C15 1.744 0.070 2.021
H16 -1.302 1.155 3.052
H17 -2.022 -0.588 1.414
H18 -0.936 -2.735 -1.845
H19 -0.209 0.253 -1.300
H20 -1.073 -1.349 -3.770
H21 -0.331 1.612 -3.287
H22 0.019 0.723 -4.784
H23 2.076 -1.478 0.572
H24 2.788 0.268 2.211

# CS[C@H]1N[C@H]1S(C)(=O)=O

Double bonds: S6=O8, S6=O9

Positions:
C1 1.134 1.271 2.030
S2 0.762 1.757 0.334
C3 -0.892 1.118 0.241
N4 -1.359 0.773 -1.101
C5 -1.233 -0.283 -0.106
S6 -0.073 -1.598 -0.420
C7 0.889 -1.077 -1.797
O8 0.778 -1.723 0.729
O9 -0.872 -2.716 -0.831
H10 2.136 1.636 2.240
H11 0.437 1.737 2.724
H12 1.110 0.189 2.120
H13 -1.598 1.605 0.904
H14 -2.328 1.032 -1.238
H15 -2.126 -0.717 0.331
H16 0.233 -0.899 -2.642
H17 1.554 -1.918 -1.989
H18 1.448 -0.186 -1.529

# C#CC/N=C/C=C\c1ccc(C#N)cc1

Double bonds: N4=C5, C6=C7
Triple bonds: C1#C2, C12#N13
Aromatic bonds: C8:C9, C8:C15, C9:C10, C10:C11, C11:C14, C14:C15

Positions:
C1 0.886 0.586 -5.209
C2 1.195 -0.147 -4.304
C3 1.553 -1.036 -3.199
N4 2.207 -0.292 -2.130
C5 1.575 -0.230 -1.025
C6 2.167 0.457 0.115
C7 1.559 0.700 1.289
C8 0.154 0.430 1.629
C9 -0.158 -0.062 2.902
C10 -1.468 -0.330 3.261
C11 -2.498 -0.089 2.349
C12 -3.857 -0.361 2.715
N13 -4.955 -0.582 3.011
C14 -2.206 0.428 1.086
C15 -0.891 0.688 0.735
H16 0.618 1.231 -6.008
H17 2.256 -1.786 -3.563
H18 0.654 -1.558 -2.850
H19 0.602 -0.712 -0.892
H20 3.202 0.744 -0.015
H21 2.156 1.127 2.086
H22 0.639 -0.245 3.609
H23 -1.702 -0.721 4.240
H24 -3.010 0.633 0.393
H25 -0.673 1.125 -0.229

# CC(=O)OCSSCC(F)F

Double bond: C2=O3

Positions:
C1 -2.772 -0.592 1.609
C2 -1.787 -0.778 0.500
O3 -0.868 -1.553 0.492
O4 -2.076 0.061 -0.530
C5 -1.137 0.085 -1.586
S6 -0.059 1.547 -1.508
S7 0.653 1.476 0.393
C8 1.907 0.176 0.313
C9 3.111 0.575 -0.498
F10 3.935 -0.500 -0.625
F11 3.813 1.539 0.148
H12 -2.610 -1.347 2.368
H13 -2.632 0.401 2.035
H14 -3.786 -0.647 1.222
H15 -0.548 -0.826 -1.582
H16 -1.686 0.188 -2.519
H17 2.218 -0.006 1.342
H18 1.459 -0.734 -0.080
H19 2.866 0.939 -1.494

# C[C@H](Br)S(C)(=O)=O

Double bonds: S4=O6, S4=O7

Positions:
C1 -1.037 0.096 1.767
C2 -0.600 -0.477 0.435
Br3 0.215 -2.219 0.652
S4 0.544 0.670 -0.344
C5 1.001 -0.104 -1.862
O6 -0.251 1.823 -0.655
O7 1.706 0.796 0.479
H8 -1.758 -0.573 2.230
H9 -1.498 1.069 1.606
H10 -0.178 0.209 2.425
H11 -1.429 -0.606 -0.257
H12 1.591 -0.990 -1.660
H13 0.101 -0.337 -2.426
H14 1.589 0.644 -2.388

# C[Si](C)(C)/C=C\[C@H](C=O)[C@H]1CO1

Double bonds: C5=C6, C8=O9

Positions:
C1 0.374 -2.117 -0.722
Si2 0.470 -0.481 -1.614
C3 1.485 -0.664 -3.170
C4 -1.244 0.110 -2.083
C5 1.348 0.779 -0.536
C6 0.961 1.256 0.655
C7 -0.325 0.914 1.361
C8 -1.202 2.150 1.373
O9 -1.542 2.731 2.373
C10 -0.085 0.399 2.752
C11 -0.989 -0.571 3.358
O12 0.281 -0.979 2.833
H13 -0.195 -2.846 -1.302
H14 1.375 -2.520 -0.566
H15 -0.087 -2.024 0.263
H16 2.490 -1.022 -2.942
H17 1.024 -1.376 -3.854
H18 1.580 0.288 -3.694
H19 -1.912 0.202 -1.225
H20 -1.704 -0.595 -2.778
H21 -1.199 1.082 -2.577
H22 2.308 1.146 -0.895
H23 1.590 1.964 1.191
H24 -0.857 0.147 0.792
H25 -1.503 2.511 0.373
H26 0.479 1.052 3.409
H27 -1.077 -0.622 4.434
H28 -1.846 -0.917 2.793